## Calculated isomers (gas phase, 298.15 K)

### C10H8ClN7O3 (±4 kJ/mol)

{"isomer": "CO[C@](C)(C#N)c1nnn(C(=O)Oc2nnccc2Cl)n1", "relative_enthalpy_kj_per_mol": 296}
{"isomer": "N#Cc1[nH]nnc1C(=O)Nc1cc(OCO)nc(N)c1Cl", "relative_enthalpy_kj_per_mol": 0}

### C12H20O (±1 kJ/mol)

{"isomer": "C1CC[C@]23COCC[C@@H]2CC[C@H]3C1", "relative_enthalpy_kj_per_mol": 86}
{"isomer": "C1CC[C@]23COCC[C@H]2CC[C@@H]3C1", "relative_enthalpy_kj_per_mol": 5}
{"isomer": "C1CC[C@]23COCC[C@@H]2CC[C@@H]3C1", "relative_enthalpy_kj_per_mol": 1}
{"isomer": "C1CC[C@]23COCC[C@H]2CC[C@H]3C1", "relative_enthalpy_kj_per_mol": 0}

### C7H7NO2S (±0.9 kJ/mol)

{"isomer": "C=C[C@H](C#N)S/C=C/C(=O)O", "relative_enthalpy_kj_per_mol": 6}
{"isomer": "C=C[C@H](C#N)S/C=C\\C(=O)O", "relative_enthalpy_kj_per_mol": 0}

### C7H3BrClN5O (±1 kJ/mol)

{"isomer": "O/N=C/c1nc(Cl)nc2ncc(Br)nc12", "relative_enthalpy_kj_per_mol": 2}
{"isomer": "O/N=C\\c1nc(Cl)nc2ncc(Br)nc12", "relative_enthalpy_kj_per_mol": 0}

### C12H19F2N3O4S2 (±4 kJ/mol)

{"isomer": "CS(=O)(=O)C(F)(F)[C@H]1NCCCCC[C@H]1S(=O)(=O)c1cnc[nH]1", "relative_enthalpy_kj_per_mol": 155}
{"isomer": "CN(C(F)F)[C@H]1CC[C@]23CCO[C@H]2S[C@@H](S(N)(=O)=O)[C@]13C(N)=O", "relative_enthalpy_kj_per_mol": 0}

### C10H9NO5 (±1.1 kJ/mol)

{"isomer": "COC(=O)[C@H]1C(=O)NC(=O)[C@H]1c1ccco1", "relative_enthalpy_kj_per_mol": 8}
{"isomer": "COC(=O)[C@H]1C(=O)NC(=O)[C@@H]1c1ccco1", "relative_enthalpy_kj_per_mol": 0}

### C7H11NO2 (±1.9 kJ/mol)

{"isomer": "C=CCO/C=C\\NC(C)=O", "relative_enthalpy_kj_per_mol": 123}
{"isomer": "CC(=O)C/C=C/CC(N)=O", "relative_enthalpy_kj_per_mol": 0}

### C6H6N2O4S (±2 kJ/mol)

{"isomer": "NS(=O)(=O)c1ccc([N+](=O)[O-])cc1", "relative_enthalpy_kj_per_mol": 283}
{"isomer": "CS(=O)(=O)[C@H]1C(=O)NC(=O)[C@@H]1C#N", "relative_enthalpy_kj_per_mol": 0}